# Tautomers (calculated, isolated molecules, 298.15 K, machine-learned potential, ±0.3 kcal/mol)

tautomer A: tautomer B, ΔH (A to B) (kcal/mol), ΔG (A to B) (kcal/mol), B at equilibrium (%)
- CC(F)C=C(O)O: CC(F)CC(=O)O, -23.6, -23.9, >99
- CSC(C)N=O: CSC(C)=NO, -17.9, -17.9, >99